**Acidities (computed, gas phase, 298.15 K, machine-learned potential, ±0.6 kcal/mol)**

**CN(C(=O)C1CCS1)c1ccc2cnccc2c1**

ion formed,atom,deprotonation enthalpy (kcal/mol)
CN(C(=O)[C-]1CCS1)c1ccc2cnccc2c1,C,355.9

**Nc1ncccc1Cl**

ion formed,atom,deprotonation enthalpy (kcal/mol)
[NH-]c1ncccc1Cl,N,358.0

**Nc1cnc(C(F)(F)F)nc1**

ion formed,atom,deprotonation enthalpy (kcal/mol)
[NH-]c1cnc(C(F)(F)F)nc1,N,344.0

**NCC(n1nc(OCF)nc1S(=O)(=O)c1nnon1)S(N)(=O)=O**

ion formed,atom,deprotonation enthalpy (kcal/mol)
[NH-]S(=O)(=O)C(CN)n1nc(OCF)nc1S(=O)(=O)c1nnon1,N,323.2
NC[C-](n1nc(OCF)nc1S(=O)(=O)c1nnon1)S(N)(=O)=O,C,336.4

**CC#CC(C#N)Cc1ccncc1**

ion formed,atom,deprotonation enthalpy (kcal/mol)
CC#C[C-](C#N)Cc1ccncc1,C,348.7

**CP(C)n1nc(OC(F)(F)F)nc1N**

ion formed,atom,deprotonation enthalpy (kcal/mol)
CP(C)n1nc(OC(F)(F)F)nc1[NH-],N,343.7

**ON=Cc1cnsn1**

ion formed,atom,deprotonation enthalpy (kcal/mol)
[O-]N=Cc1cnsn1,O,343.3

**CCCC(C)OC(=O)COC(C)=O**

ion formed,atom,deprotonation enthalpy (kcal/mol)
CCCC(C)OC(=O)[CH-]OC(C)=O,C,365.2
[CH2-]C(=O)OCC(=O)OC(C)CCC,C,366.9